Conformers (computed, isolated molecules, atoms numbered as in the SMILES, hydrogens last, machine-learned potential, ±0.004 eV)

N[C@H](C=O)[C@H]1[C@@H](Br)NC[C@@H](S)CC[C@@H]1C(=O)O:

conformer	shape	ΔE (eV)
1	H18-N1-C2-C3 -28°; N1-C2-C3-O4 27°; N1-C2-C5-C6 -101°; C9-C10-S11-H28 -64°; C13-C14-C15-O16 -83°	0.000
2	H18-N1-C2-C3 62°; N1-C2-C3-O4 101°; N1-C2-C5-C6 -171°; C9-C10-S11-H28 -53°; C13-C14-C15-O16 -95°	0.049
3	H18-N1-C2-C3 28°; N1-C2-C3-O4 -16°; N1-C2-C5-C6 -74°; C9-C10-S11-H28 48°; C13-C14-C15-O16 -115°	0.077
4	H18-N1-C2-C3 64°; N1-C2-C3-O4 -135°; N1-C2-C5-C6 -80°; C9-C10-S11-H28 -178°; C13-C14-C15-O16 -107°	0.122
5	H18-N1-C2-C3 61°; N1-C2-C3-O4 -14°; N1-C2-C5-C6 81°; C9-C10-S11-H28 -52°; C13-C14-C15-O16 -88°	0.175

N[C@H](C=O)[C@H]1[C@H]2N(CS(N)(=O)=O)CC[C@@]12C(=O)Oc1ccnnc1:

conformer	shape	ΔE (eV)
1	H25-N1-C2-C3 78°; N1-C2-C3-O4 -134°; N1-C2-C5-C6 -143°; C6-N7-C8-S9 77°; N7-C8-S9-N10 -73°; hydrogen bond N10-H···O4 1.97 Å	0.000
2	H25-N1-C2-C3 72°; N1-C2-C3-O4 2°; N1-C2-C5-C6 -147°; C6-N7-C8-S9 -53°; N7-C8-S9-N10 -56°	0.048
3	H25-N1-C2-C3 -23°; N1-C2-C3-O4 10°; N1-C2-C5-C6 -175°; C6-N7-C8-S9 -71°; N7-C8-S9-N10 63°; hydrogen bond N10-H···O17 2.21 Å	0.112
4	H25-N1-C2-C3 64°; N1-C2-C3-O4 -1°; N1-C2-C5-C6 -143°; C6-N7-C8-S9 -68°; N7-C8-S9-N10 73°	0.123
5	H25-N1-C2-C3 57°; N1-C2-C3-O4 -116°; N1-C2-C5-C6 -143°; C6-N7-C8-S9 126°; N7-C8-S9-N10 -178°	0.145

N[C@H](C=O)O[C@H](O[C@H]1CN1)[C@]12CCN[C@H]1[C@H](OC(F)(F)F)CN2:

conformer	shape	ΔE (eV)
1	H24-N1-C2-C3 -128°; N1-C2-C3-O4 16°; N1-C2-O5-C6 -61°; C2-O5-C6-O7 -66°; O5-C6-O7-C8 124°; hydrogen bond N23-H···O5 2.18 Å	0.000
2	H24-N1-C2-C3 -179°; N1-C2-C3-O4 142°; N1-C2-O5-C6 -160°; C2-O5-C6-O7 -143°; O5-C6-O7-C8 67°	0.014
3	H24-N1-C2-C3 -5°; N1-C2-C3-O4 15°; N1-C2-O5-C6 -61°; C2-O5-C6-O7 -68°; O5-C6-O7-C8 123°; hydrogen bond N1-H···O4 2.23 Å	0.061
4	H24-N1-C2-C3 64°; N1-C2-C3-O4 -123°; N1-C2-O5-C6 -120°; C2-O5-C6-O7 50°; O5-C6-O7-C8 57°; hydrogen bond N1-H···N10 2.20 Å; hydrogen bond N23-H···O4 2.15 Å; hydrogen bond N23-H···O5 2.26 Å	0.071
5	H24-N1-C2-C3 66°; N1-C2-C3-O4 -100°; N1-C2-O5-C6 -156°; C2-O5-C6-O7 -76°; O5-C6-O7-C8 115°	0.116

N[C@H](C=O)O[C@H](O[C@H]1CN1)[C@]12CCN[C@@H]1[C@H](OC(F)(F)F)CN2:

conformer	shape	ΔE (eV)
1	H24-N1-C2-C3 175°; N1-C2-C3-O4 -43°; N1-C2-O5-C6 -151°; C2-O5-C6-O7 -69°; O5-C6-O7-C8 136°; hydrogen bond N14-H···O5 2.21 Å	0.000
2	H24-N1-C2-C3 -109°; N1-C2-C3-O4 5°; N1-C2-O5-C6 -73°; C2-O5-C6-O7 -112°; O5-C6-O7-C8 62°; hydrogen bond N14-H···O7 2.21 Å	0.098
3	H24-N1-C2-C3 -46°; N1-C2-C3-O4 21°; N1-C2-O5-C6 -61°; C2-O5-C6-O7 -107°; O5-C6-O7-C8 66°; hydrogen bond N1-H···N14 2.30 Å	0.100
4	H24-N1-C2-C3 -174°; N1-C2-C3-O4 113°; N1-C2-O5-C6 -168°; C2-O5-C6-O7 -73°; O5-C6-O7-C8 127°; hydrogen bond N14-H···O5 2.17 Å	0.123